**Heats of reaction (computed, gas phase, 298.15 K, machine-learned potential, ±0.03 eV)**

reaction: type; reaction enthalpy (eV)
CC(C)(C)C1(Cl)NC1c1ccc(F)cc1 + Cl → CC(C)(C)C1NC1c1ccc(F)cc1 + ClCl: reverse of the chlorination of a saturated carbon; 1.309
CC(C)(C)C1NC1c1ccc(F)c([N+](=O)[O-])c1 + O → CC(C)(C)C1NC1c1ccc(F)cc1 + O[N+](=O)[O-]: reverse of the nitration of the aromatic ring with nitric acid; 1.043
C#Cn1cc(N)cc1[N+](=O)[O-] + O → C#Cn1ccc(N)c1 + O[N+](=O)[O-]: reverse of the nitration of the aromatic ring with nitric acid; 1.084
C#Cn1cc(N)cc1Cl + Cl → C#Cn1ccc(N)c1 + ClCl: reverse of the chlorination of the aromatic ring; 1.128
CC1CC(Cl)CC(S(C)(=O)=O)O1 + Cl → CC1CCCC(S(C)(=O)=O)O1 + ClCl: reverse of the chlorination of a saturated carbon; 1.335
CC1CCCC(Cl)(S(C)(=O)=O)O1 + Cl → CC1CCCC(S(C)(=O)=O)O1 + ClCl: reverse of the chlorination of a saturated carbon; 1.359